**Geometry and vibrations, calculated (isolated molecules, Å, at the energy minimum)**

**N[C@@H](CO)C1CC1, C5H11NO**

18
N[C@@H](CO)C1CC1
H -1.6165 1.6690 0.7686
C 0.6305 -1.5876 -0.5482
C -0.1694 -0.2956 -0.5047
H 0.7738 0.6769 -2.0352
H -0.8062 1.0307 -1.9331
H 0.5623 -2.1047 0.4073
C 0.3270 0.6234 0.5793
N -0.1392 0.2747 -1.8553
H 1.6875 -1.3441 -0.7241
C -0.6059 1.6512 1.1513
H -0.2045 2.6157 1.4206
C -0.1984 0.4604 1.9762
H -0.0787 -1.8847 -2.2886
H 0.4772 0.6220 2.8014
H 1.3666 0.9162 0.4862
O 0.1430 -2.4577 -1.5448
H -0.9382 -0.3102 2.1380
H -1.2109 -0.5554 -0.2949

Harmonic vibrations (cm^-1): 89, 133, 169, 258, 266, 304, 425, 467, 514, 550, 780, 832, 838, 901, 925, 943, 961, 1034, 1052, 1078, 1092, 1136, 1145, 1164, 1203, 1210, 1223, 1288, 1297, 1370, 1406, 1433, 1454, 1474, 1518, 1518, 1657, 2971, 3039, 3101, 3140, 3141, 3147, 3228, 3241, 3489, 3581, 3754
Zero-point energy: 101.4 kcal/mol
Entropy at 298.15 K (vibrations below 60 cm^-1 counted as 60): 359.2 J/(mol K)
Rotational constants (GHz): 5.170, 1.606, 1.335

**N[C@@H](CO)c1ccc(Cc2cnnnc2)cc1, C12H14N4O**

31
N[C@@H](CO)c1ccc(Cc2cnnnc2)cc1
H -1.8950 -2.0481 -0.4727
C -1.5654 -0.5230 3.1704
H 1.7536 1.2735 -0.5376
C -0.1890 -1.2760 0.5698
H 0.9641 -2.4133 4.2317
H -0.6719 3.1880 -2.0713
H 1.3909 0.1087 -3.9388
C 0.1522 -1.6981 4.1914
C 0.8354 -0.3275 0.5315
H 1.2071 2.8436 -4.4166
N -1.7994 0.1174 4.3152
C 1.4145 1.1405 -3.5922
C -0.5735 -1.4834 3.0356
N -0.0877 -1.0419 5.3318
C 0.9478 0.5502 -0.5356
H -2.1998 -0.2388 2.3404
H 0.6001 -2.8015 1.8563
H -1.6914 -0.4881 -2.3693
C -0.3116 -2.2118 1.7467
N 0.2156 2.8770 -2.4423
H -1.1243 -2.9169 1.5641
N -1.0578 -0.1497 5.3815
H 0.9090 3.0511 -1.7247
H 2.2995 1.2599 -2.9531
C 0.1670 1.4500 -2.7713
C -1.0934 -1.3206 -0.4848
H -0.6952 1.3081 -3.4252
C 0.0387 0.5099 -1.5965
O 1.4902 1.9743 -4.7235
H 1.5477 -0.2750 1.3454
C -0.9780 -0.4386 -1.5567

Harmonic vibrations (cm^-1): 10, 14, 28, 50, 83, 115, 163, 204, 218, 253, 262, 295, 338, 346, 368, 397, 412, 440, 508, 538, 545, 591, 640, 650, 674, 748, 782, 791, 826, 851, 852, 859, 904, 911, 924, 952, 964, 975, 985, 986, 1009, 1039, 1065, 1093, 1095, 1124, 1140, 1182, 1190, 1204, 1205, 1226, 1233, 1258, 1282, 1293, 1325, 1348, 1356, 1377, 1390, 1409, 1417, 1445, 1456, 1483, 1515, 1552, 1573, 1620, 1624, 1658, 1665, 2979, 3043, 3062, 3088, 3102, 3164, 3169, 3177, 3180, 3180, 3185, 3498, 3588, 3758
Zero-point energy: 157.9 kcal/mol
Entropy at 298.15 K (vibrations below 60 cm^-1 counted as 60): 521.5 J/(mol K)
Rotational constants (GHz): 1.318, 0.181, 0.175